## Conformers, calculated (isolated molecules, atoms numbered as in the SMILES, hydrogens last, machine-learned potential, ±0.4 kJ/mol)

### NS(=O)(=O)[C@H]1CCC[C@@H]2SCOC[C@@H]2CC1

conformer	shape	energy above the lowest (kJ/mol)
1	H17-N1-S2-O3 3°; N1-S2-C5-C6 -66°; C8 on C9 axial; C15 on C14 equatorial	0.00
2	H17-N1-S2-O3 128°; N1-S2-C5-C6 172°; C8 on C9 axial; C15 on C14 equatorial	1.05
3	H17-N1-S2-O3 129°; N1-S2-C5-C6 59°; C8 on C9 axial; C15 on C14 equatorial	1.14
4	H17-N1-S2-O3 -4°; N1-S2-C5-C6 -64°; C8 on C9 axial; C15 on C14 equatorial	2.56
5	H17-N1-S2-O3 -129°; N1-S2-C5-C6 60°; C8 on C9 axial; C15 on C14 equatorial	3.37

### CS(=O)(=O)[C@H]1CCC(=O)[C@H](Br)C1

conformer	shape	energy above the lowest (kJ/mol)
1	C1-S2-C5-C6 65°	0.00
2	C1-S2-C5-C6 -61°	2.94
3	C1-S2-C5-C6 70°	10.27
4	C1-S2-C5-C6 -58°	17.95
5	C1-S2-C5-C6 169°	18.53

### CS(=O)(=O)[C@H]1CCC(=O)[C@@H](Br)C1

conformer	shape	energy above the lowest (kJ/mol)
1	C1-S2-C5-C6 175°	0.00
2	C1-S2-C5-C6 -65°	0.55
3	C1-S2-C5-C6 62°	1.44
4	C1-S2-C5-C6 -61°	8.39
5	C1-S2-C5-C6 179°	8.91

### O/N=C/Cc1ccncn1

conformer	shape	energy above the lowest (kJ/mol)
1	H11-O1-N2-C3 -179°; N2-C3-C4-C5 118°; C3-C4-C5-C6 -95°	0.00
2	H11-O1-N2-C3 179°; N2-C3-C4-C5 -114°; C3-C4-C5-C6 74°	0.29
3	H11-O1-N2-C3 179°; N2-C3-C4-C5 -113°; C3-C4-C5-C6 79°	0.31
4	H11-O1-N2-C3 -180°; N2-C3-C4-C5 -122°; C3-C4-C5-C6 -87°	5.64

### O/N=C\Cc1ccncn1

conformer	shape	energy above the lowest (kJ/mol)
1	H11-O1-N2-C3 -180°; N2-C3-C4-C5 170°; C3-C4-C5-C6 -131°	0.00
2	H11-O1-N2-C3 176°; N2-C3-C4-C5 95°; C3-C4-C5-C6 -78°	0.15
3	H11-O1-N2-C3 -35°; N2-C3-C4-C5 80°; C3-C4-C5-C6 114°; hydrogen bond O1-H···N10 1.87 Å	12.23

### CO[C@H]1[C@H]2CC[C@H]2CC[C@@H](OC)[C@@H]1[C@H]([C@@H]1OCCS1)N(C)C

conformer	shape	energy above the lowest (kJ/mol)
1	C1-O2-C3-C4 84°; C9-C10-O11-C12 -69°; C10-C13-C14-C15 68°; C13-C14-C15-O16 166°; C13-C14-N20-C21 -135°	0.00
2	C1-O2-C3-C4 82°; C9-C10-O11-C12 53°; C10-C13-C14-C15 75°; C13-C14-C15-O16 171°; C13-C14-N20-C21 100°	3.03